Computed proton affinities (gas phase, 298.15 K, machine-learned potential, ±2 kJ/mol):

**CN(C)C1CCCCCCC1**

| ion formed | atom | proton affinity (kJ/mol) |
| --- | --- | --- |
| C[NH+](C)C1CCCCCCC1 | N | 987 |

**CC(C)c1cnc(CN)cn1**

| ion formed | atom | proton affinity (kJ/mol) |
| --- | --- | --- |
| CC(C)c1c[nH+]c(CN)cn1 | N | 954 |
| CC(C)c1cnc(C[NH3+])cn1 | N | 939 |
| CC(C)c1cnc(CN)c[nH+]1 | N | 936 |

**O=C(Nc1csnn1)c1cccc2c1NCC2**

| ion formed | atom | proton affinity (kJ/mol) |
| --- | --- | --- |
| O=C(Nc1csnn1)c1cccc2c1[NH2+]CC2 | N | 925 |
| [OH+]=C(Nc1csnn1)c1cccc2c1NCC2 | O | 924 |
| O=C(Nc1csn[nH+]1)c1cccc2c1NCC2 | N | 921 |
| O=C(Nc1cs[nH+]n1)c1cccc2c1NCC2 | N | 877 |

**O=P(O)(O)Oc1cccc(OC(F)(F)F)c1**

| ion formed | atom | proton affinity (kJ/mol) |
| --- | --- | --- |
| OP(O)(=[OH+])Oc1cccc(OC(F)(F)F)c1 | O | 841 |
| O=P(O)(O)[OH+]c1cccc(OC(F)(F)F)c1 | O | 720 |
| O=P(O)([OH2+])Oc1cccc(OC(F)(F)F)c1 | O | 699 |
| O=P(O)(O)Oc1cccc([OH+]C(F)(F)F)c1 | O | 696 |